A relaxed molecule, computed positions (Å). Atoms in the order of the SMILES, hydrogens last

atom x y z
N1 -1.490 -1.926 -2.232
C2 -1.867 -1.413 -1.266
C3 -2.343 -0.760 -0.054
C4 -2.805 0.682 -0.283
O5 -2.748 1.283 1.013
C6 -1.886 0.607 1.820
O7 -1.660 0.940 2.940
C8 -1.289 -0.571 1.058
C9 0.093 -0.247 0.536
C10 0.945 -1.300 0.196
C11 2.205 -1.051 -0.326
C12 2.596 0.266 -0.503
N13 3.930 0.541 -1.055
O14 4.231 1.710 -1.247
O15 4.653 -0.416 -1.286
C16 1.779 1.334 -0.172
C17 0.521 1.067 0.352
H18 -3.174 -1.341 0.347
H19 -3.825 0.752 -0.646
H20 -2.134 1.210 -0.961
H21 -1.239 -1.434 1.718
H22 0.619 -2.321 0.333
H23 2.877 -1.851 -0.594
H24 2.128 2.343 -0.322
H25 -0.114 1.897 0.633

Bonds of each atom but hydrogen, with their lengths:
N1: C2 1.157
C2: N1 1.157, C3 1.457
C3: C2 1.457, C4 1.531, C8 1.544, H18 1.090
C4: C3 1.531, O5 1.430, H19 1.085, H20 1.090
O5: C4 1.430, C6 1.361
C6: O5 1.361, O7 1.190, C8 1.525
O7: C6 1.190
C8: C3 1.544, C6 1.525, C9 1.512, H21 1.088
C9: C8 1.512, C10 1.397, C17 1.394
C10: C9 1.397, C11 1.386, H22 1.081
C11: C10 1.386, C12 1.385, H23 1.079
C12: C11 1.385, N13 1.470, C16 1.385
N13: C12 1.470, O14 1.222, O15 1.221
O14: N13 1.222
O15: N13 1.221
C16: C12 1.385, C17 1.389, H24 1.078
C17: C9 1.394, C16 1.389, H25 1.082

Double bonds: C6=O7, N13=O14
Triple bond: N1#C2
Aromatic bonds: C9:C10, C9:C17, C10:C11, C11:C12, C12:C16, C16:C17

SMILES: N#C[C@@H]1COC(=O)[C@@H]1c1ccc([N+](=O)[O-])cc1